## Proton affinities of CSCOCCN (calculated, isolated molecules, 298.15 K, ±1.8 kJ/mol)

ion formed,atom,proton affinity (kJ/mol)
CSCOCC[NH3+],N,943.0
C[SH+]COCCN,S,849.7